Relaxed molecules: calculated positions (Å); atoms in the order of the SMILES, hydrogens last

atom x y z
C1 2.13 1.45 1.05
C2 0.69 1.06 0.92
O3 -0.23 1.72 1.36
C4 0.40 -0.25 0.18
C5 0.94 -1.48 0.91
O6 2.04 -1.64 1.36
N7 -0.08 -2.40 0.95
C8 -1.28 -1.97 0.41
O9 -2.29 -2.63 0.32
C10 -1.08 -0.53 -0.03
S11 -1.58 -0.37 -1.78
C12 -1.49 1.42 -1.83
O13 -0.42 -0.86 -2.57
H14 2.53 1.62 0.05
H15 2.69 0.64 1.49
H16 2.21 2.36 1.63
H17 0.92 -0.23 -0.79
H18 0.04 -3.32 1.35
H19 -1.71 0.12 0.57
H20 -2.21 1.84 -1.13
H21 -1.74 1.71 -2.85
H22 -0.48 1.75 -1.59

Bonds of each atom but hydrogen, with their lengths:
C1: C2 1.50, H14 1.09, H15 1.08, H16 1.08
C2: C1 1.50, O3 1.21, C4 1.53
O3: C2 1.21
C4: C2 1.53, C5 1.53, C10 1.52, H17 1.10
C5: C4 1.53, O6 1.20, N7 1.37
O6: C5 1.20
N7: C5 1.37, C8 1.38, H18 1.01
C8: N7 1.38, O9 1.21, C10 1.52
O9: C8 1.21
C10: C4 1.52, C8 1.52, S11 1.83, H19 1.09
S11: C10 1.83, C12 1.79, O13 1.49
C12: S11 1.79, H20 1.09, H21 1.09, H22 1.09
O13: S11 1.49

Double bonds: C2=O3, C5=O6, C8=O9, S11=O13

SMILES: CC(=O)[C@H]1C(=O)NC(=O)[C@@H]1[S@@](C)=O


atom x y z
N1 6.38 1.78 1.19
C2 5.30 1.89 0.77
C3 3.97 2.03 0.26
C4 3.77 2.53 -1.03
C5 2.48 2.67 -1.51
C6 1.37 2.31 -0.74
C7 0.02 2.48 -1.29
C8 -1.04 1.66 -1.13
C9 -1.05 0.38 -0.46
C10 -2.18 -0.34 -0.27
C11 -2.20 -1.63 0.37
C12 -3.33 -2.34 0.57
C13 -3.35 -3.66 1.22
C14 -2.76 -4.84 0.58
O15 -2.10 -4.18 1.65
C16 1.59 1.83 0.56
C17 2.88 1.69 1.06
H18 4.62 2.80 -1.64
H19 2.32 3.06 -2.51
H20 -0.12 3.35 -1.92
H21 -1.97 1.95 -1.59
H22 -0.11 -0.04 -0.11
H23 -3.12 0.07 -0.62
H24 -1.26 -2.04 0.72
H25 -4.28 -1.94 0.25
H26 -4.16 -3.83 1.92
H27 -2.30 -4.72 -0.39
H28 -3.15 -5.83 0.81
H29 0.75 1.60 1.19
H30 3.04 1.33 2.06

Bonds of each atom but hydrogen, with their lengths:
N1: C2 1.16
C2: N1 1.16, C3 1.43
C3: C2 1.43, C4 1.40, C17 1.39
C4: C3 1.40, C5 1.38, H18 1.08
C5: C4 1.38, C6 1.40, H19 1.09
C6: C5 1.40, C7 1.47, C16 1.40
C7: C6 1.47, C8 1.35, H20 1.08
C8: C7 1.35, C9 1.44, H21 1.08
C9: C8 1.44, C10 1.35, H22 1.09
C10: C9 1.35, C11 1.44, H23 1.08
C11: C10 1.44, C12 1.35, H24 1.08
C12: C11 1.35, C13 1.47, H25 1.08
C13: C12 1.47, C14 1.47, O15 1.42, H26 1.08
C14: C13 1.47, O15 1.42, H27 1.08, H28 1.09
O15: C13 1.42, C14 1.42
C16: C6 1.40, C17 1.39, H29 1.07
C17: C3 1.39, C16 1.39, H30 1.07

Double bonds: C7=C8, C9=C10, C11=C12
Triple bond: N1#C2
Aromatic bonds: C3:C4, C3:C17, C4:C5, C5:C6, C6:C16, C16:C17

SMILES: N#Cc1ccc(\C=C/C=C/C=C/[C@H]2CO2)cc1


atom x y z
C1 -1.33 0.18 2.88
C2 -1.66 1.10 1.73
O3 -2.67 1.77 1.72
C4 -0.73 1.18 0.58
C5 0.39 0.45 0.48
C6 1.32 0.52 -0.68
O7 0.90 1.47 -1.62
S8 1.47 -1.09 -1.50
C9 -0.18 -1.50 -1.97
O10 1.93 -2.04 -0.53
O11 2.23 -0.83 -2.69
H12 -2.12 0.26 3.62
H13 -1.25 -0.85 2.54
H14 -0.37 0.45 3.32
H15 -1.00 1.88 -0.20
H16 0.68 -0.26 1.25
H17 2.34 0.69 -0.34
H18 1.51 1.42 -2.36
H19 -0.77 -1.69 -1.08
H20 -0.59 -0.69 -2.56
H21 -0.09 -2.41 -2.58

Bonds of each atom but hydrogen, with their lengths:
C1: C2 1.51, H12 1.09, H13 1.09, H14 1.09
C2: C1 1.51, O3 1.21, C4 1.48
O3: C2 1.21
C4: C2 1.48, C5 1.34, H15 1.08
C5: C4 1.34, C6 1.49, H16 1.09
C6: C5 1.49, O7 1.40, S8 1.81, H17 1.09
O7: C6 1.40, H18 0.96
S8: C6 1.81, C9 1.76, O10 1.43, O11 1.44
C9: S8 1.76, H19 1.08, H20 1.08, H21 1.10
O10: S8 1.43
O11: S8 1.44

Double bonds: C2=O3, C4=C5, S8=O10, S8=O11

SMILES: CC(=O)/C=C/[C@H](O)S(C)(=O)=O


atom x y z
C1 3.07 -2.52 -0.88
O2 2.44 -2.06 0.32
C3 1.40 -1.23 0.12
O4 1.01 -0.91 -0.98
C5 0.83 -0.81 1.42
C6 -0.17 0.07 1.57
C7 -0.87 0.77 0.52
C8 -1.87 1.62 0.79
C9 -2.62 2.42 -0.21
N10 -2.49 2.06 -1.52
O11 -3.30 3.38 0.14
H12 2.36 -3.10 -1.48
H13 3.43 -1.68 -1.47
H14 3.89 -3.15 -0.56
H15 1.29 -1.26 2.29
H16 -0.49 0.28 2.58
H17 -0.54 0.59 -0.50
H18 -2.17 1.82 1.81
H19 -3.06 2.55 -2.18
H20 -2.11 1.17 -1.77

Bonds of each atom but hydrogen, with their lengths:
C1: O2 1.43, H12 1.10, H13 1.09, H14 1.08
O2: C1 1.43, C3 1.35
C3: O2 1.35, O4 1.21, C5 1.48
O4: C3 1.21
C5: C3 1.48, C6 1.34, H15 1.08
C6: C5 1.34, C7 1.44, H16 1.08
C7: C6 1.44, C8 1.34, H17 1.09
C8: C7 1.34, C9 1.48, H18 1.08
C9: C8 1.48, N10 1.36, O11 1.23
N10: C9 1.36, H19 1.00, H20 1.00
O11: C9 1.23

Double bonds: C3=O4, C5=C6, C7=C8, C9=O11

SMILES: COC(=O)/C=C\C=C\C(N)=O


atom x y z
C1 -0.63 0.84 2.51
S2 -1.45 0.58 0.93
C3 -0.06 -0.07 -0.02
O4 0.37 -1.27 0.57
C5 1.03 0.93 -0.01
N6 1.87 1.73 0.01
C7 -0.56 -0.28 -1.45
C8 0.46 -0.93 -2.35
O9 1.51 -1.39 -1.96
H10 0.16 1.58 2.42
H11 -1.40 1.22 3.19
H12 -0.24 -0.10 2.89
H13 1.10 -1.59 0.01
H14 -0.87 0.67 -1.90
H15 -1.44 -0.93 -1.42
H16 0.18 -0.99 -3.41

Bonds of each atom but hydrogen, with their lengths:
C1: S2 1.80, H10 1.09, H11 1.10, H12 1.09
S2: C1 1.80, C3 1.80
C3: S2 1.80, O4 1.40, C5 1.48, C7 1.53
O4: C3 1.40, H13 0.97
C5: C3 1.48, N6 1.16
N6: C5 1.16
C7: C3 1.53, C8 1.51, H14 1.10, H15 1.09
C8: C7 1.51, O9 1.21, H16 1.10
O9: C8 1.21

Double bond: C8=O9
Triple bond: C5#N6

SMILES: CS[C@](O)(C#N)CC=O


atom x y z
C1 0.67 0.45 -3.62
S2 0.81 -1.04 -2.68
O3 -0.23 -1.93 -3.11
O4 2.18 -1.45 -2.74
C5 0.48 -0.55 -1.05
C6 -0.68 -0.94 -0.49
O7 -1.08 -0.71 0.76
C8 -0.18 0.00 1.60
C9 -0.83 0.15 2.94
C10 -0.49 1.28 3.79
O11 -1.72 1.25 3.07
H12 -0.36 0.81 -3.56
H13 1.36 1.18 -3.23
H14 0.93 0.19 -4.64
H15 1.27 0.00 -0.55
H16 -1.40 -1.51 -1.06
H17 0.75 -0.56 1.69
H18 0.03 0.98 1.18
H19 -1.18 -0.77 3.39
H20 0.23 2.01 3.45
H21 -0.58 1.17 4.87

Bonds of each atom but hydrogen, with their lengths:
C1: S2 1.77, H12 1.09, H13 1.08, H14 1.08
S2: C1 1.77, O3 1.43, O4 1.43, C5 1.73
O3: S2 1.43
O4: S2 1.43
C5: S2 1.73, C6 1.35, H15 1.08
C6: C5 1.35, O7 1.33, H16 1.08
O7: C6 1.33, C8 1.42
C8: O7 1.42, C9 1.50, H17 1.09, H18 1.09
C9: C8 1.50, C10 1.45, O11 1.42, H19 1.08
C10: C9 1.45, O11 1.43, H20 1.08, H21 1.09
O11: C9 1.42, C10 1.43

Double bonds: S2=O3, S2=O4, C5=C6

SMILES: CS(=O)(=O)/C=C/OC[C@H]1CO1